Electron affinities of radicals (computed, isolated molecules, 298.15 K, from a machine-learned potential, ±0.5 kcal/mol):

radical: anion | electron affinity (kcal/mol)
CC(C)(C)CS[CH]C=O: CC(C)(C)CS[CH-]C=O | 44.2
[O]S(=O)(=O)OC[N+](=O)[O-]: O=[N+]([O-])COS(=O)(=O)[O-] | 125.6
[C]#CCSCNC(C)=O: [C-]#CCSCNC(C)=O | 86.9
C#CCSCNC([CH2])=O: C#CCSCNC([CH2-])=O | 40.4
[NH]C1COCNC1NO: [NH-]C1COCNC1NO | 35.5
NC1COC[N]C1NO: NC1COC[N-]C1NO | 47.0
NC1COCNC1[N]O: NC1COCNC1[N-]O | 22.5
NC1COCNC1N[O]: NC1COCNC1N[O-] | 24.4
[CH2]C(=O)C(C)CCC=O: [CH2-]C(=O)C(C)CCC=O | 48.7
C[C](CCC=O)C(C)=O: CC(=O)[C-](C)CCC=O | 42.4
CC(=O)C(C)C[CH]C=O: CC(=O)C(C)C[CH-]C=O | 49.7
CC1CCC([S])C1: CC1CCC([S-])C1 | 48.1
[S]c1ccc[nH]1: [S-]c1ccc[nH]1 | 44.3
SC1=CC=C[N]1: Sc1ccc[n-]1 | 50.0